Proton affinities (computed, isolated molecules, 298.15 K, ±0.5 kcal/mol)

NCc1ccc(C=O)cn1:

ion formed            atom  proton affinity (kcal/mol)
NCc1ccc(C=O)c[nH+]1   N     228.0
[NH3+]Cc1ccc(C=O)cn1  N     223.0
NCc1ccc(C=[OH+])cn1   O     200.7

COC1CCN(S)C1:

ion formed         atom  proton affinity (kcal/mol)
COC1CC[NH+](S)C1   N     219.9
C[OH+]C1CCN(S)C1   O     201.5
COC1CCN([SH2+])C1  S     198.0

CC(C)(C)c1ccncc1-c1ccccc1:

ion formed                     atom  proton affinity (kcal/mol)
CC(C)(C)c1cc[nH+]cc1-c1ccccc1  N     231.3

N#Cc1ccc2c(C(N)=O)c[nH]c2c1:

ion formed                       atom  proton affinity (kcal/mol)
N#Cc1ccc2c(C(N)=[OH+])c[nH]c2c1  O     212.8
[NH+]#Cc1ccc2c(C(N)=O)c[nH]c2c1  N     201.2